## Calculated dissociation curves (isolated molecules, molecules kept rigid in the shapes that they have in contact, zero with the same shapes far apart, machine-learned potential, ±0.1 kcal/mol)

### benzene, c1ccccc1 and cyclopentadiene, C1=CCC=C1, C···C

distance (Å): interaction energy (kcal/mol)
- 3.11: -1.5
- 3.31: -3.0
- 3.51: -3.4
- 3.71: -3.2
- 3.91: -2.8
- 4.21: -2.1
- 4.51: -1.5
- 5.01: -0.9
- 5.51: -0.5
- 6.51: -0.2
- 7.51: -0.1
- 9.51: 0.0

### C/C=C/Cl and bromomethane, CBr, C···Br

- 3.30: -1.6
- 3.50: -2.9
- 3.70: -3.2
- 3.90: -3.1
- 4.10: -2.7
- 4.40: -2.1
- 4.70: -1.6
- 5.20: -1.0
- 5.70: -0.6
- 6.70: -0.3
- 7.70: -0.2
- 9.70: -0.1